**Reaction enthalpies from bond strengths (calculated, isolated molecules, 298.15 K, bond dissociation enthalpies in kJ/mol, machine-learned potential, ±2 kJ/mol)**

O=c1ccn(-c2ccncc2)cc1 + chlorine, ClCl -> O=c1ccn(-c2ccncc2)c(Cl)c1 + hydrogen chloride, Cl
Broken: C-H in O=c1ccn(-c2ccncc2)cc1 467, Cl-Cl in chlorine, ClCl 242
Formed: C-Cl in O=c1ccn(-c2ccncc2)c(Cl)c1 380, H-Cl in hydrogen chloride, Cl 431
ΔH = 709 - 811 = -102 kJ/mol

O=c1ccn(Br)cc1 + hydrogen, [H][H] -> hydrogen bromide, Br + O=c1cc[nH]cc1
Broken: Br-N in O=c1ccn(Br)cc1 139, H-H in hydrogen, [H][H] 435
Formed: Br-H in hydrogen bromide, Br 365, N-H in O=c1cc[nH]cc1 381
ΔH = 574 - 746 = -172 kJ/mol

O=c1ccn(C2CC2)cc1 + hydrogen sulfide, S -> mercaptocyclopropane, SC1CC1 + O=c1cc[nH]cc1
Broken: C-N in O=c1ccn(C2CC2)cc1 358, S-H in hydrogen sulfide, S 380
Formed: C-S in mercaptocyclopropane, SC1CC1 349, N-H in O=c1cc[nH]cc1 381
ΔH = 738 - 730 = 8 kJ/mol